Conformers (computed, gas phase, atoms numbered as in the SMILES, hydrogens last, machine-learned potential, ±0.4 kJ/mol)

**COC(=O)[C@H]1CC[C@H]([P@@](C)CCC(=O)c2cnno2)CS1**

| conformer | shape | ΔE (kJ/mol) |
| --- | --- | --- |
| 1 | C1-O2-C3-O4 -2°; O2-C3-C5-C6 162°; C7-C8-P9-C10 71°; C8-P9-C11-C12 -44°; P9-C11-C12-C13 -175°; C3 on C5 equatorial; P9 on C8 equatorial | 0.0 |
| 2 | C1-O2-C3-O4 -3°; O2-C3-C5-C6 141°; C7-C8-P9-C10 79°; C8-P9-C11-C12 -50°; P9-C11-C12-C13 -179°; C3 on C5 axial; P9 on C8 axial | 1.0 |
| 3 | C1-O2-C3-O4 1°; O2-C3-C5-C6 -80°; C7-C8-P9-C10 70°; C8-P9-C11-C12 -165°; P9-C11-C12-C13 -45°; C3 on C5 equatorial; P9 on C8 equatorial | 3.5 |
| 4 | C1-O2-C3-O4 1°; O2-C3-C5-C6 -78°; C7-C8-P9-C10 -51°; C8-P9-C11-C12 65°; P9-C11-C12-C13 175°; C3 on C5 equatorial; P9 on C8 equatorial | 6.0 |
| 5 | C1-O2-C3-O4 1°; O2-C3-C5-C6 -73°; C7-C8-P9-C10 76°; C8-P9-C11-C12 101°; P9-C11-C12-C13 -175°; C3 on C5 equatorial; P9 on C8 equatorial | 6.7 |

**COC(=O)[C@H]1CC[C@@H]([P@@](C)CCC(=O)c2cnno2)CS1**

| conformer | shape | ΔE (kJ/mol) |
| --- | --- | --- |
| 1 | C1-O2-C3-O4 -4°; O2-C3-C5-C6 141°; C7-C8-P9-C10 -67°; C8-P9-C11-C12 71°; P9-C11-C12-C13 49°; C3 on C5 axial; P9 on C8 equatorial | 0.0 |
| 2 | C1-O2-C3-O4 -3°; O2-C3-C5-C6 139°; C7-C8-P9-C10 76°; C8-P9-C11-C12 62°; P9-C11-C12-C13 46°; C3 on C5 axial; P9 on C8 equatorial | 1.0 |
| 3 | C1-O2-C3-O4 -3°; O2-C3-C5-C6 142°; C7-C8-P9-C10 -164°; C8-P9-C11-C12 105°; P9-C11-C12-C13 71°; C3 on C5 axial; P9 on C8 equatorial | 2.1 |
| 4 | C1-O2-C3-O4 -3°; O2-C3-C5-C6 140°; C7-C8-P9-C10 -179°; C8-P9-C11-C12 171°; P9-C11-C12-C13 67°; C3 on C5 axial; P9 on C8 equatorial | 7.8 |
| 5 | C1-O2-C3-O4 -3°; O2-C3-C5-C6 142°; C7-C8-P9-C10 -159°; C8-P9-C11-C12 99°; P9-C11-C12-C13 -179°; C3 on C5 axial; P9 on C8 equatorial | 9.6 |

**[SiH3][C@H]1C[C@@H]1c1cccs1**

| conformer | shape | ΔE (kJ/mol) |
| --- | --- | --- |
| 1 | C3-C4-C5-C6 28° | 0.0 |
| 2 | C3-C4-C5-C6 -102° | 0.4 |

**CC(=O)C/C=C\C(=O)C[SiH3]**

| conformer | shape | ΔE (kJ/mol) |
| --- | --- | --- |
| 1 | C1-C2-C4-C5 159°; C2-C4-C5-C6 -56°; C5-C6-C7-O8 -21°; C6-C7-C9-Si10 -84° | 0.0 |
| 2 | C1-C2-C4-C5 159°; C2-C4-C5-C6 -58°; C5-C6-C7-O8 -16°; C6-C7-C9-Si10 -82° | 0.1 |
| 3 | C1-C2-C4-C5 174°; C2-C4-C5-C6 -169°; C5-C6-C7-O8 -6°; C6-C7-C9-Si10 -81° | 0.2 |
| 4 | C1-C2-C4-C5 159°; C2-C4-C5-C6 -62°; C5-C6-C7-O8 -9°; C6-C7-C9-Si10 -83° | 0.2 |
| 5 | C1-C2-C4-C5 -91°; C2-C4-C5-C6 106°; C5-C6-C7-O8 -19°; C6-C7-C9-Si10 -80° | 2.7 |

**CC(=O)Nc1cnoc1C(=O)N[C@]1(C#N)CO[C@H](Cl)SC1**

| conformer | shape | ΔE (kJ/mol) |
| --- | --- | --- |
| 1 | C1-C2-N4-C5 -179°; C2-N4-C5-C6 -1°; O8-C9-C10-O11 180°; C9-C10-N12-C13 179°; C10-N12-C13-C14 -179°; N12 on C13 equatorial; C14 on C13 axial; Cl19 on C18 axial; hydrogen bond N4-H···O11 2.15 Å | 0.0 |
| 2 | C1-C2-N4-C5 177°; C2-N4-C5-C6 1°; O8-C9-C10-O11 -180°; C9-C10-N12-C13 -176°; C10-N12-C13-C14 65°; hydrogen bond N4-H···O11 2.16 Å | 6.3 |
| 3 | C1-C2-N4-C5 178°; C2-N4-C5-C6 1°; O8-C9-C10-O11 -179°; C9-C10-N12-C13 179°; C10-N12-C13-C14 -57°; hydrogen bond N4-H···O11 2.16 Å | 7.0 |
| 4 | C1-C2-N4-C5 -178°; C2-N4-C5-C6 1°; O8-C9-C10-O11 178°; C9-C10-N12-C13 172°; C10-N12-C13-C14 63°; hydrogen bond N4-H···O11 2.15 Å | 8.6 |
| 5 | C1-C2-N4-C5 177°; C2-N4-C5-C6 2°; O8-C9-C10-O11 179°; C9-C10-N12-C13 174°; C10-N12-C13-C14 62°; hydrogen bond N4-H···O11 2.15 Å | 8.7 |

**C#Cc1onnc1N(CC)CCN/C=C\[C@H]1CCCOCC1**

| conformer | shape | ΔE (kJ/mol) |
| --- | --- | --- |
| 1 | N6-C7-N8-C9 -4°; C7-N8-C9-C10 -78°; C7-N8-C11-C12 -58°; N8-C11-C12-N13 -51°; C11-C12-N13-C14 177° | 0.0 |
| 2 | N6-C7-N8-C9 -19°; C7-N8-C9-C10 -74°; C7-N8-C11-C12 -91°; N8-C11-C12-N13 -59°; C11-C12-N13-C14 -177° | 6.0 |
| 3 | N6-C7-N8-C9 -165°; C7-N8-C9-C10 73°; C7-N8-C11-C12 88°; N8-C11-C12-N13 -173°; C11-C12-N13-C14 82° | 8.9 |
| 4 | N6-C7-N8-C9 -24°; C7-N8-C9-C10 -75°; C7-N8-C11-C12 -161°; N8-C11-C12-N13 171°; C11-C12-N13-C14 -65° | 10.9 |
| 5 | N6-C7-N8-C9 175°; C7-N8-C9-C10 -78°; C7-N8-C11-C12 130°; N8-C11-C12-N13 -66°; C11-C12-N13-C14 -65° | 17.5 |